**Reaction enthalpies from bond strengths, calculated (gas phase, 298.15 K, bond dissociation enthalpies in kJ/mol, ±3 kJ/mol)**

CC(C)CN(C)c1nnc(OCO)s1 + chlorine, ClCl -> hydrogen chloride, Cl + CC(C)CN(CCl)c1nnc(OCO)s1: ΔH -132 kJ/mol
  broken: H-C in CC(C)CN(C)c1nnc(OCO)s1 379, Cl-Cl in chlorine, ClCl 242
  formed: H-Cl in hydrogen chloride, Cl 431, C-Cl in CC(C)CN(CCl)c1nnc(OCO)s1 322